Geometry, calculated (gas phase, Å, at the energy minimum):

30
C12H16O2
C 0.818 0.314 -1.367
H 0.463 2.664 3.021
H 0.771 -2.100 -2.423
H 0.692 3.107 0.653
H 1.014 0.889 4.755
H -3.219 0.790 4.513
O -1.167 1.774 5.623
C 0.234 0.709 4.015
H 0.762 -3.564 -4.834
O -0.481 -0.671 -4.958
H -2.280 -0.695 4.235
C 0.676 2.048 0.425
C 0.422 1.598 2.823
C 0.959 0.021 -2.668
H 1.988 -1.620 -3.579
H -2.323 0.542 2.988
H 0.474 0.091 1.377
C 0.805 1.674 -0.866
H -0.784 -3.519 -4.006
C 0.515 1.159 1.559
H 1.048 0.823 -3.391
C -0.184 -3.027 -4.772
H 0.913 2.453 -1.612
H 0.262 -0.337 3.704
C 0.044 -1.591 -4.374
C -2.318 0.383 4.066
H -0.706 -3.070 -5.722
H 0.714 -0.499 -0.658
C 0.988 -1.369 -3.204
C -1.100 1.023 4.677
SMILES: CC(=O)C/C=C/C=C\C=C\CC(C)=O